Molecules in contact (computed, isolated molecules, best geometry found, against the relaxed molecules far apart, from a machine-learned potential, ±0.4 kJ/mol)

pair: energy gained on contact (kJ/mol) | closest contact
- C=C(C)/C=C/O with methylamine (CN): 41.4 | H···N 1.82 Å

21
C=C(C)/C=C/O and CN, energy gained on contact 41.4 kJ/mol
C 2.7387 -0.2706 1.5810
C 1.4311 -0.1102 1.8403
C 0.9281 -0.0690 3.2545
C 0.4711 0.0290 0.7541
C -0.8501 0.1905 0.9360
O -1.7773 0.3223 -0.0306
H 3.1066 -0.2999 0.5643
H 3.4602 -0.3742 2.3787
H 0.4326 0.8797 3.4651
H 0.2011 -0.8621 3.4344
H 1.7500 -0.1905 3.9559
H 0.8624 -0.0001 -0.2566
H -1.2887 0.2280 1.9238
H -1.3511 0.2771 -0.9168
C -1.9767 -0.0474 -3.4841
N -0.7917 0.1726 -2.6476
H -2.6714 0.7750 -3.3343
H -1.7565 -0.1276 -4.5496
H -2.4714 -0.9600 -3.1617
H -0.3166 1.0193 -2.9313
H -0.1303 -0.5820 -2.7754